# Conformers (computed, gas phase, atoms numbered as in the SMILES, hydrogens last, ±0.4 kJ/mol)

## CS(=O)(=O)COC(=O)OCCC#N

conformer: shape | energy above the lowest (kJ/mol)
1: C1-S2-C5-O6 -62°; S2-C5-O6-C7 -83°; C5-O6-C7-O8 -23°; O6-C7-O9-C10 -167°; C7-O9-C10-C11 75° | 0.0
2: C1-S2-C5-O6 -66°; S2-C5-O6-C7 -91°; C5-O6-C7-O8 -15°; O6-C7-O9-C10 -179°; C7-O9-C10-C11 79° | 1.0
3: C1-S2-C5-O6 -64°; S2-C5-O6-C7 -96°; C5-O6-C7-O8 -11°; O6-C7-O9-C10 179°; C7-O9-C10-C11 -77° | 3.3
4: C1-S2-C5-O6 -64°; S2-C5-O6-C7 -95°; C5-O6-C7-O8 -11°; O6-C7-O9-C10 -180°; C7-O9-C10-C11 -79° | 4.4
5: C1-S2-C5-O6 109°; S2-C5-O6-C7 -74°; C5-O6-C7-O8 -6°; O6-C7-O9-C10 -179°; C7-O9-C10-C11 178° | 6.6

## Cc1ccc(C/N=C/Oc2ccccc2)cc1

1: C4-C5-C6-N7 -29°; C5-C6-N7-C8 -120°; N7-C8-O9-C10 -4°; C8-O9-C10-C11 -71° | 0.0
2: C4-C5-C6-N7 -37°; C5-C6-N7-C8 -120°; N7-C8-O9-C10 -5°; C8-O9-C10-C11 -66° | 0.0
3: C4-C5-C6-N7 -148°; C5-C6-N7-C8 123°; N7-C8-O9-C10 6°; C8-O9-C10-C11 -110° | 0.2
4: C4-C5-C6-N7 -52°; C5-C6-N7-C8 -118°; N7-C8-O9-C10 -7°; C8-O9-C10-C11 -57° | 0.6
5: C4-C5-C6-N7 91°; C5-C6-N7-C8 -3°; N7-C8-O9-C10 1°; C8-O9-C10-C11 -108° | 2.5

## c1cnnc(Cc2nccc3ccccc23)c1

1: N4-C5-C6-C7 116°; C5-C6-C7-N8 102° | 0.0
2: N4-C5-C6-C7 -117°; C5-C6-C7-N8 -100° | 0.1
3: N4-C5-C6-C7 -117°; C5-C6-C7-N8 -7° | 11.2

## O=C(Nc1cncnn1)N[C@H]1[C@H]2CCCC[C@H]2[C@H]2CCNCC[C@@H]21

1: O1-C2-N3-C4 -175°; C2-N3-C4-C5 176°; O1-C2-N10-C11 4°; C2-N10-C11-C12 105°; hydrogen bond N10-H···N9 1.93 Å | 0.0
2: O1-C2-N3-C4 -176°; C2-N3-C4-C5 175°; O1-C2-N10-C11 1°; C2-N10-C11-C12 132°; hydrogen bond N10-H···N9 1.93 Å | 1.1
3: O1-C2-N3-C4 179°; C2-N3-C4-C5 -178°; O1-C2-N10-C11 1°; C2-N10-C11-C12 74°; hydrogen bond N10-H···N9 1.94 Å | 1.5
4: O1-C2-N3-C4 3°; C2-N3-C4-C5 -8°; O1-C2-N10-C11 9°; C2-N10-C11-C12 80° | 7.4
5: O1-C2-N3-C4 2°; C2-N3-C4-C5 -5°; O1-C2-N10-C11 -167°; C2-N10-C11-C12 67° | 9.4

## O=C(Nc1cncnn1)N[C@H]1[C@H]2CCCC[C@@H]2[C@H]2CCNCC[C@@H]21

1: O1-C2-N3-C4 -179°; C2-N3-C4-C5 -178°; O1-C2-N10-C11 3°; C2-N10-C11-C12 90°; C11 on C12 equatorial; C18 on C17 equatorial; hydrogen bond N10-H···N9 1.94 Å | 0.0
2: O1-C2-N3-C4 -3°; C2-N3-C4-C5 12°; O1-C2-N10-C11 -7°; C2-N10-C11-C12 174°; C11 on C12 equatorial; C18 on C17 equatorial | 3.0
3: O1-C2-N3-C4 -3°; C2-N3-C4-C5 5°; O1-C2-N10-C11 170°; C2-N10-C11-C12 -179°; C11 on C12 equatorial; C18 on C17 equatorial | 5.1
4: O1-C2-N3-C4 4°; C2-N3-C4-C5 -16°; O1-C2-N10-C11 7°; C2-N10-C11-C12 85°; C11 on C12 equatorial; C18 on C17 equatorial | 9.6
5: O1-C2-N3-C4 4°; C2-N3-C4-C5 -11°; O1-C2-N10-C11 -5°; C2-N10-C11-C12 -65°; C11 on C12 equatorial; C18 on C17 equatorial | 10.1

## O=C(Cc1ccccc1NO)n1cccn1

1: O1-C2-C3-C4 97°; C2-C3-C4-C5 -68°; C8-C9-N10-O11 14°; C9-N10-O11-H24 -120°; O1-C2-N12-C13 -3°; hydrogen bond N10-H···N16 2.04 Å | 0.0
2: O1-C2-C3-C4 -84°; C2-C3-C4-C5 -102°; C8-C9-N10-O11 14°; C9-N10-O11-H24 -120°; O1-C2-N12-C13 3°; hydrogen bond N10-H···O1 2.09 Å | 1.6
3: O1-C2-C3-C4 -57°; C2-C3-C4-C5 115°; C8-C9-N10-O11 110°; C9-N10-O11-H24 119°; O1-C2-N12-C13 -5°; hydrogen bond O11-H···N16 1.95 Å | 1.8
4: O1-C2-C3-C4 -114°; C2-C3-C4-C5 -131°; C8-C9-N10-O11 -122°; C9-N10-O11-H24 -117°; O1-C2-N12-C13 9°; hydrogen bond O11-H···O1 1.98 Å | 5.3